**Electron affinities of radicals (computed, isolated molecules, 298.15 K, machine-learned potential, ±0.02 eV)**

radical	anion	electron affinity (eV)
COC(=O)[CH]C(=O)Nc1cccc(C#N)c1	COC(=O)[CH-]C(=O)Nc1cccc(C#N)c1	3.302
COC(=O)CC(=O)[N]c1cccc(C#N)c1	COC(=O)CC(=O)[N-]c1cccc(C#N)c1	3.483
NCC=CC(=O)[CH]C1CC1	NCC=CC(=O)[CH-]C1CC1	1.870
[O]CC1C=C1C(F)(F)F	[O-]CC1C=C1C(F)(F)F	2.175
CC(C)(C)C1CC(C[NH])CO1	CC(C)(C)C1CC(C[NH-])CO1	0.993
COCOC(=O)[CH]P(=O)(OC)OC	COCOC(=O)[CH-]P(=O)(OC)OC	3.071